Acidities, computed (isolated molecules, 298.15 K, ±2 kJ/mol):

**N#CCNC(=O)CO**

| ion formed | atom | deprotonation enthalpy (kJ/mol) |
| --- | --- | --- |
| N#CC[N-]C(=O)CO | N | 1402.2 |
| N#CCNC(=O)C[O-] | O | 1465.1 |
| N#C[CH-]NC(=O)CO | C | 1474.7 |
| N#CCNC(=O)[CH-]O | C | 1515.0 |

**NC(=O)CNC(=O)CF**

| ion formed | atom | deprotonation enthalpy (kJ/mol) |
| --- | --- | --- |
| NC(=O)C[N-]C(=O)CF | N | 1441.3 |
| [NH-]C(=O)CNC(=O)CF | N | 1452.5 |
| NC(=O)[CH-]NC(=O)CF | C | 1509.2 |
| NC(=O)CNC(=O)[CH-]F | C | 1517.0 |

**NC(=O)CNC(=O)CO**

| ion formed | atom | deprotonation enthalpy (kJ/mol) |
| --- | --- | --- |
| NC(=O)C[N-]C(=O)CO | N | 1418.4 |
| [NH-]C(=O)CNC(=O)CO | N | 1452.4 |
| NC(=O)CNC(=O)C[O-] | O | 1466.6 |
| NC(=O)[CH-]NC(=O)CO | C | 1495.0 |
| NC(=O)CNC(=O)[CH-]O | C | 1526.5 |

**NCC(=O)NCO**

| ion formed | atom | deprotonation enthalpy (kJ/mol) |
| --- | --- | --- |
| NCC(=O)[N-]CO | N | 1469.8 |
| NCC(=O)NC[O-] | O | 1501.9 |
| N[CH-]C(=O)NCO | C | 1549.4 |

**NCCC(=O)NCC=O**

| ion formed | atom | deprotonation enthalpy (kJ/mol) |
| --- | --- | --- |
| NCCC(=O)N[CH-]C=O | C | 1468.6 |
| NCCC(=O)[N-]CC=O | N | 1469.1 |
| NC[CH-]C(=O)NCC=O | C | 1535.0 |

**NCCC(=O)NCCO**

| ion formed | atom | deprotonation enthalpy (kJ/mol) |
| --- | --- | --- |
| NCCC(=O)[N-]CCO | N | 1455.6 |
| NCCC(=O)NCC[O-] | O | 1509.2 |
| NC[CH-]C(=O)NCCO | C | 1513.8 |

**NCCC(=O)NCF**

| ion formed | atom | deprotonation enthalpy (kJ/mol) |
| --- | --- | --- |
| NCCC(=O)[N-]CF | N | 1469.4 |
| NC[CH-]C(=O)NCF | C | 1542.5 |